# Bond strengths (computed, gas phase, 298.15 K, some bonds left out, machine-learned potential, ±0.5 kcal/mol)

## CCC(N)(O)CCC#N

bond	radicals formed	bond dissociation enthalpy (kcal/mol)
C-C	[CH2]C(N)(O)CC + [CH2]C#N	84.4
C-C	[CH2]C + N#CCC[C](N)O	84.8
C-C	CC[C](N)O + [CH2]CC#N	86.9
C-N	CC[C](O)CCC#N + [NH2]	87.8
C-C	[CH3] + [CH2]C(N)(O)CCC#N	90.3
C-H	CCC(N)(O)C[CH]C#N + [H]	92.2
C-O	CC[C](N)CCC#N + [OH]	94.5
C-H	C[CH]C(N)(O)CCC#N + [H]	98.0
C-H	CCC(N)(O)[CH]CC#N + [H]	101.0
C-H	[CH2]CC(N)(O)CCC#N + [H]	101.0
N-H	CCC([NH])(O)CCC#N + [H]	102.5
O-H	CCC(N)([O])CCC#N + [H]	105.1
C-C	[CH2]CC(N)(O)CC + [C]#N	121.0

## CCC(N)(O)CCCO

bond	radicals formed	bond dissociation enthalpy (kcal/mol)
C-C	[CH2]C + N[C](O)CCCO	85.9
C-C	CC[C](N)O + [CH2]CCO	89.4
C-C	[CH2]CC(N)(O)CC + [CH2]O	90.0
C-N	CC[C](O)CCCO + [NH2]	90.1
C-C	[CH3] + [CH2]C(N)(O)CCCO	90.7
C-C	[CH2]C(N)(O)CC + [CH2]CO	94.2
C-H	CCC(N)(O)CC[CH]O + [H]	95.5
C-O	CC[C](N)CCCO + [OH]	97.3
C-O	[CH2]CCC(N)(O)CC + [OH]	98.4
C-H	CCC(N)(O)[CH]CCO + [H]	98.9
C-H	CCC(N)(O)C[CH]CO + [H]	99.1
C-H	C[CH]C(N)(O)CCCO + [H]	99.9
C-H	[CH2]CC(N)(O)CCCO + [H]	100.7
N-H	CCC([NH])(O)CCCO + [H]	102.8
O-H	CCC(N)([O])CCCO + [H]	108.3
O-H	CCC(N)(O)CCC[O] + [H]	109.1

## COC(=O)C(N)(O)CN

bond	radicals formed	bond dissociation enthalpy (kcal/mol)
C-C	COC(=O)[C](N)O + [CH2]N	66.4
C-N	COC(=O)[C](O)CN + [NH2]	78.1
C-O	COC(=O)[C](N)CN + [OH]	82.9
C-C	CO[C]=O + NC[C](N)O	87.3
C-N	[CH2]C(N)(O)C(=O)OC + [NH2]	90.5
C-H	COC(=O)C(N)(O)[CH]N + [H]	96.0
C-O	C[O] + NCC(N)(O)[C]=O	99.6
C-H	[CH2]OC(=O)C(N)(O)CN + [H]	99.7
N-H	COC(=O)C(N)(O)C[NH] + [H]	102.6
N-H	COC(=O)C([NH])(O)CN + [H]	104.0
O-H	COC(=O)C(N)([O])CN + [H]	109.9